# Bond dissociation enthalpies, calculated (gas phase, 298.15 K, some bonds left out, machine-learned potential, ±1.8 kJ/mol)

## FC(F)(F)C=CP

bond: radicals formed; bond dissociation enthalpy (kJ/mol)
P-H: FC(F)(F)C=C[PH] + hydrogen atom ([H]); 322
C-P: [CH]=CC(F)(F)F + [PH2]; 347
C-H: FC(F)(F)C=[C]P + hydrogen atom ([H]); 439
C-C: F[C](F)F + [CH]=CP; 449
C-H: FC(F)(F)[C]=CP + hydrogen atom ([H]); 470
C-F: fluorine atom ([F]) + F[C](F)C=CP; 478

## C=C(C)CCC#N

C-C: [CH2]C(=C)C + [CH2]C#N; 293
C-H: C=C(C)[CH]CC#N + hydrogen atom ([H]); 368
C-H: [CH2]C(=C)CCC#N + hydrogen atom ([H]); 371
C-H: C=C(C)C[CH]C#N + hydrogen atom ([H]); 389
C-C: C=[C]C + [CH2]CC#N; 416
C-C: C=[C]CCC#N + methyl radical ([CH3]); 418
C-H: [CH]=C(C)CCC#N + hydrogen atom ([H]); 466
C-C: [CH2]CC(=C)C + [C]#N; 507

## C#CC(C)=C[N+](=O)[O-]

C-N: [CH]=C(C)C#C + O=[N+][O-]; 293
C-H: C#CC([CH2])=C[N+](=O)[O-] + hydrogen atom ([H]); 375
C-C: C#C[C]=C[N+](=O)[O-] + methyl radical ([CH3]); 388
C-H: C#CC(C)=[C][N+](=O)[O-] + hydrogen atom ([H]); 488
C-C: [C]#C + C[C]=C[N+](=O)[O-]; 554
C-H: [C]#CC(C)=C[N+](=O)[O-] + hydrogen atom ([H]); 555

## CC(C)(CN)CN

C-C: C[C](C)CN + [CH2]N; 338
C-N: [CH2]C(C)(C)CN + amino radical ([NH2]); 362
C-C: methyl radical ([CH3]) + C[C](CN)CN; 370
C-H: CC(C)([CH]N)CN + hydrogen atom ([H]); 389
N-H: CC(C)(C[NH])CN + hydrogen atom ([H]); 415
C-H: [CH2]C(C)(CN)CN + hydrogen atom ([H]); 426

## CN(CCN)N=O

N-N: C[N]CCN + [N]=O; 188
C-N: methyl radical ([CH3]) + NCC[N]N=O; 285
C-N: C[N]N=O + [CH2]CN; 293
C-C: [CH2]N(C)N=O + [CH2]N; 302
C-N: [CH2]CN(C)N=O + amino radical ([NH2]); 362
C-H: CN(C[CH]N)N=O + hydrogen atom ([H]); 378
C-H: [CH2]N(CCN)N=O + hydrogen atom ([H]); 380
N-H: CN(CC[NH])N=O + hydrogen atom ([H]); 418

## CC1CC(C(=O)O)CO1

C-C: methyl radical ([CH3]) + O=C(O)C1C[CH]OC1; 365
C-H: CC1C[C](C(=O)O)CO1 + hydrogen atom ([H]); 379
C-C: CC1C[CH]CO1 + O=[C]O; 379
C-H: CC1CC(C(=O)O)[CH]O1 + hydrogen atom ([H]); 391
C-H: C[C]1CC(C(=O)O)CO1 + hydrogen atom ([H]); 392
C-H: CC1[CH]C(C(=O)O)CO1 + hydrogen atom ([H]); 417
C-H: [CH2]C1CC(C(=O)O)CO1 + hydrogen atom ([H]); 431
O-H: CC1CC(C([O])=O)CO1 + hydrogen atom ([H]); 458
C-O: CC1CC([C]=O)CO1 + hydroxyl radical ([OH]); 459